## Calculated isomers of C10H12N2O (gas phase, 298.15 K, ±0.6 kcal/mol)

isomer: relative enthalpy (kcal/mol)
C[C@H](CO)c1cccc2cn[nH]c12: 25.0
CC(=O)Nc1cncc2c1CCC2: 5.6
O/N=C/C1(Nc2ccccc2)CC1: 76.2
N[C@H]1C[C@H](C(=O)c2ccccc2)N1: 36.1
CC(=O)[C@H]1CCc2nccnc2C1: 16.2
CC(=O)N[C@H]1Cc2cccnc2C1: 3.9
c1ccc2c(c1)CO[C@H]1NCN[C@@H]21: 29.1
C#Cc1ccccc1C[C@H](O)NN: 76.0
CC(C)(C)c1ccc2nonc2c1: 69.0
O/N=C/N1CCc2ccccc2C1: 54.2
O/N=C/c1cccc2c1CCCN2: 50.0
CC(=O)Nc1nccc2c1CCC2: 0.0